**Conformers, computed (gas phase, atoms numbered as in the SMILES, hydrogens last, ±0.004 eV)**

**C[C@H]1OCCC[C@@H]1CCO**

{"conformer": "1", "shape": "C6-C7-C8-C9 55°; C7-C8-C9-O10 57°; C8-C9-O10-H26 177°; C1 on C2 equatorial; C8 on C7 equatorial", "delta_e_ev": 0.000}
{"conformer": "2", "shape": "C6-C7-C8-C9 54°; C7-C8-C9-O10 55°; C8-C9-O10-H26 61°; C1 on C2 equatorial; C8 on C7 equatorial", "delta_e_ev": 0.006}
{"conformer": "3", "shape": "C6-C7-C8-C9 58°; C7-C8-C9-O10 172°; C8-C9-O10-H26 175°; C1 on C2 equatorial; C8 on C7 equatorial", "delta_e_ev": 0.020}
{"conformer": "4", "shape": "C6-C7-C8-C9 58°; C7-C8-C9-O10 172°; C8-C9-O10-H26 62°; C1 on C2 equatorial; C8 on C7 equatorial", "delta_e_ev": 0.030}
{"conformer": "5", "shape": "C6-C7-C8-C9 -61°; C7-C8-C9-O10 -70°; C8-C9-O10-H26 -177°; C1 on C2 equatorial; C8 on C7 equatorial", "delta_e_ev": 0.042}

**C[C@H]1[C@H]2CCS[C@H]2N[C@H]1Cl**

{"conformer": "1", "shape": "differs in other angles", "delta_e_ev": 0.000}
{"conformer": "2", "shape": "differs in other angles", "delta_e_ev": 0.201}

**C[C@H]1[C@H]2CCS[C@H]2N[C@@H]1Cl**

{"conformer": "1", "shape": "differs in other angles", "delta_e_ev": 0.000}
{"conformer": "2", "shape": "differs in other angles", "delta_e_ev": 0.052}
{"conformer": "3", "shape": "differs in other angles", "delta_e_ev": 0.190}